Computed enthalpies of isomers (isolated molecules, 298.15 K)

**C9H13N3O (±1 kJ/mol)**

isomer	enthalpy above the lowest of these (kJ/mol)
C(=C\C1CCCCC1)/c1nnno1	0.0
C(=C/C1CCCCC1)/c1nnno1	7.5

**C10H11FS (±0.9 kJ/mol)**

isomer	enthalpy above the lowest of these (kJ/mol)
FC/C(=C/c1cccs1)C1CC1	0.0
FC/C(=C\c1cccs1)C1CC1	3.3

**C15H20F2N4O (±1.3 kJ/mol)**

isomer	enthalpy above the lowest of these (kJ/mol)
C#C[C@H]1NCc2nc(O[C@@H](C)CNCC)ncc2[C@@H]1C(F)F	0.0
C#C[C@H]1NCc2nc(O[C@H](C)CNCC)ncc2[C@@H]1C(F)F	3.7
C#C[C@H]1NCc2nc(O[C@@H](C)CNCC)ncc2[C@H]1C(F)F	13.6
C#C[C@H]1NCc2nc(O[C@H](C)CNCC)ncc2[C@H]1C(F)F	14.3

**C9H12O3 (±2 kJ/mol)**

isomer	enthalpy above the lowest of these (kJ/mol)
C=C/C(O)=C/C(=O)CCC(C)=O	0.0
C=C(C)CC(=O)/C=C(\O)C(C)=O	19.1
C=C(C)/C(O)=C/C(=O)C[C@H]1CO1	122.5
O=C(/C=C(\O)[C@H]1CO1)CC1CC1	174.9